**Isomers (computed, gas phase, 298.15 K)**

C10H17F3OS2 (±1.1 kJ/mol)

isomer: enthalpy above the lowest of these (kJ/mol)
CC(C)[C@@]1(C(F)(F)F)CSC[C@]1(S)CCO: 0
CC(C)[C@@]1(C(F)(F)F)CSC[C@@]1(S)CCO: 1

C6H12FNO (±0.8 kJ/mol)

CN(C)[C@@H]1COC[C@@H]1F: 7
CN(C)[C@@H]1COC[C@H]1F: 0

C13H13F3O2 (±1.2 kJ/mol)

FC(F)(F)O[C@@H]1CCC=C[C@H]1Oc1ccccc1: 0
FC(F)(F)O[C@@H]1CCC=C[C@@H]1Oc1ccccc1: 7

C4H4F4O (±0.8 kJ/mol)

C/C(F)=C/OC(F)(F)F: 1
C/C(F)=C\OC(F)(F)F: 0

C18H32O4S2 (±1.4 kJ/mol)

CC(=O)[C@@](CCO)([C@@H]1CCCS[C@H]2CCCCC[C@@H]2C1)S(C)(=O)=O: 17
CC(=O)[C@@](CCO)([C@@H]1CCCS[C@@H]2CCCCC[C@@H]2C1)S(C)(=O)=O: 0
CC(=O)[C@@](CCO)([C@@H]1CCCS[C@@H]2CCCCC[C@H]2C1)S(C)(=O)=O: 11
CC(=O)[C@@](CCO)([C@@H]1CCCS[C@H]2CCCCC[C@H]2C1)S(C)(=O)=O: 0

C12H13FO2 (±3 kJ/mol)

CC/C=C/C(=O)OCc1ccc(F)cc1: 0
CC[C@@H](O)/C=C\C(=O)c1ccc(F)cc1: 35
O=C(/C=C/CF)OCCc1ccccc1: 11
C#CCC(OC)(OC)c1ccc(F)cc1: 216

C9H16O5S (±1 kJ/mol)

COC(=O)[C@H]1CC[C@@](O)(S(C)(=O)=O)CC1: 8
COC(=O)[C@H]1CC[C@](O)(S(C)(=O)=O)CC1: 0

C6H9NO2S (±1.9 kJ/mol)

O/N=C/[C@@H]1C[C@@H]2SCO[C@H]12: 235
COc1nc(CCO)cs1: 12
OCCOCc1cscn1: 46
Cc1[nH]ccc1S(C)(=O)=O: 0